# Computed reaction energies (isolated molecules, 298.15 K, ±3 kJ/mol)

| reaction | heat of reaction (kJ/mol) |
| --- | --- |
| COC(=O)C(N)CN + methane, C → ethylamine, CCN + COC(=O)CN | 25.2 |
| COC(=O)C(N)CN + chlorine, ClCl → COC(=O)C(N)(Cl)CN + hydrogen chloride, Cl | -139.5 |
| N#CCC1NC(=O)NC1=O + methane, C → hydrogen cyanide, C#N + CCC1NC(=O)NC1=O | 29.7 |
| N#CCC1NC(=O)NC1=O + chlorine, ClCl → N#CC(Cl)C1NC(=O)NC1=O + hydrogen chloride, Cl | -93.9 |
| CS(=O)(=O)CC(=O)C=[N+]=[N-] + hydrogen, [H][H] → CS(=O)(=O)CC(O)C=[N+]=[N-] | -27.2 |
| CS(=O)(=O)CC(=O)C=[N+]=[N-] + chlorine, ClCl → [N-]=[N+]=CC(=O)CS(=O)(=O)CCl + hydrogen chloride, Cl | -88.0 |